Isomers, computed (gas phase, 298.15 K)

C7H9N5O3S (±0.3 kcal/mol):

{"isomer": "C=C(/C=N\\OC(=O)OCC)Sc1nnn[nH]1", "relative_enthalpy_kcal_per_mol": 6.1}
{"isomer": "C=C(/C=N/OC(=O)OCC)Sc1nnn[nH]1", "relative_enthalpy_kcal_per_mol": 0.0}

C18H24N2O (±0.3 kcal/mol):

{"isomer": "CCc1cc(C#C[C@H]2CCC[C@H]3CCCC[C@H]32)nc(O)n1", "relative_enthalpy_kcal_per_mol": 2.9}
{"isomer": "CCc1cc(C#C[C@H]2CCC[C@@H]3CCCC[C@@H]32)nc(O)n1", "relative_enthalpy_kcal_per_mol": 2.8}
{"isomer": "CCc1cc(C#C[C@H]2CCC[C@@H]3CCCC[C@H]32)nc(O)n1", "relative_enthalpy_kcal_per_mol": 0.2}
{"isomer": "CCc1cc(C#C[C@H]2CCC[C@H]3CCCC[C@@H]32)nc(O)n1", "relative_enthalpy_kcal_per_mol": 0.0}

C11H10N4O2 (±0.7 kcal/mol):

{"isomer": "NNc1nccnc1C(=O)Oc1ccccc1", "relative_enthalpy_kcal_per_mol": 12.8}
{"isomer": "O=C(Nc1cccc(/C=N/O)c1)c1c[nH]cn1", "relative_enthalpy_kcal_per_mol": 11.4}
{"isomer": "O=C(Nc1ncc[nH]1)c1cccc(/C=N/O)c1", "relative_enthalpy_kcal_per_mol": 11.1}
{"isomer": "O=C(Nc1ccccc1)c1cc(NO)ncn1", "relative_enthalpy_kcal_per_mol": 10.6}
{"isomer": "CC(=O)c1ccnc(COc2ncccn2)n1", "relative_enthalpy_kcal_per_mol": 0.0}

C8H13BO5 (±0.6 kcal/mol):

{"isomer": "COC(Cc1ccco1)(OC)B(O)O", "relative_enthalpy_kcal_per_mol": 6.1}
{"isomer": "C=C[C@H](OC/C=C/OC(C)=O)B(O)O", "relative_enthalpy_kcal_per_mol": 5.1}
{"isomer": "O=C(CCCO)C(=O)C1(B(O)O)CC1", "relative_enthalpy_kcal_per_mol": 0.0}

C10H9N3O6S2 (±0.3 kcal/mol):

{"isomer": "Cc1sc(/C=N\\c2onnc2S(C)(=O)=O)c(C(=O)O)c1O", "relative_enthalpy_kcal_per_mol": 5.8}
{"isomer": "Cc1sc(/C=N/c2onnc2S(C)(=O)=O)c(C(=O)O)c1O", "relative_enthalpy_kcal_per_mol": 0.0}

C8H12N2O2S2 (±0.6 kcal/mol):

{"isomer": "CCc1cc(SC)nc(S(C)(=O)=O)n1", "relative_enthalpy_kcal_per_mol": 1.1}
{"isomer": "O=S(=O)(Nc1ccc[nH]1)[C@H]1CCSC1", "relative_enthalpy_kcal_per_mol": 0.8}
{"isomer": "CS(=O)(=O)c1ccc(S)cc1C(N)N", "relative_enthalpy_kcal_per_mol": 0.0}

C13H18 (±0.2 kcal/mol):

{"isomer": "C#C[C@H](C=C)C[C@@H](C=C)C1CCC1", "relative_enthalpy_kcal_per_mol": 0.4}
{"isomer": "C#C[C@H](C=C)C[C@H](C=C)C1CCC1", "relative_enthalpy_kcal_per_mol": 0.0}

C7H7NO (±0.19 kcal/mol):

{"isomer": "N#CC/C=C\\C=C/C=O", "relative_enthalpy_kcal_per_mol": 5.4}
{"isomer": "N#CC/C=C\\C=C\\C=O", "relative_enthalpy_kcal_per_mol": 2.6}
{"isomer": "N#CC/C=C/C=C\\C=O", "relative_enthalpy_kcal_per_mol": 2.6}
{"isomer": "N#CC/C=C/C=C/C=O", "relative_enthalpy_kcal_per_mol": 0.0}